# Vibrations of CC[C@](O)(C#N)[C@@H]1CO1, C6H9NO2, computed (gas phase, harmonic)

Frequencies (harmonic, cm-1): 90, 100, 151, 153, 198, 242, 284, 319, 396, 433, 468, 510, 572, 640, 723, 799, 849, 914, 957, 998, 1004, 1078, 1100, 1111, 1169, 1172, 1188, 1227, 1279, 1327, 1352, 1405, 1424, 1444, 1482, 1508, 1518, 1528, 2282, 3048, 3053, 3096, 3129, 3130, 3143, 3155, 3230, 3752
Zero-point energy: 91.7 kcal/mol
Entropy at 298.15 K (vibrations below 60 cm^-1 counted as 60): 394.3 J/(mol K)
Rotational constants (GHz): 2.374, 1.369, 1.067